**Enthalpies of isomers of C7H11NO2S, calculated (isolated molecules, 298.15 K, ±0.9 kJ/mol)**

isomer: ΔH relative to the lowest isomer listed (kJ/mol)
C=C(CO/C=C\C(N)=O)SC: 1.6
C=C(CO/C=C/C(N)=O)SC: 0.0